## Conformers of OB(O)/N=C/C=C\c1ccccc1 (calculated, isolated molecules, atoms numbered as in the SMILES, hydrogens last, machine-learned potential, ±0.1 kcal/mol)

conformer,shape,ΔE (kcal/mol)
1,H14-O1-B2-O3 -177°; O1-B2-O3-H15 1°; O1-B2-N4-C5 141°; N4-C5-C6-C7 -173°; C6-C7-C8-C9 -142°,0.00
2,H14-O1-B2-O3 0°; O1-B2-O3-H15 -179°; O1-B2-N4-C5 -14°; N4-C5-C6-C7 175°; C6-C7-C8-C9 141°,0.30
3,H14-O1-B2-O3 -2°; O1-B2-O3-H15 2°; O1-B2-N4-C5 94°; N4-C5-C6-C7 -173°; C6-C7-C8-C9 -140°,4.30
4,H14-O1-B2-O3 3°; O1-B2-O3-H15 -175°; O1-B2-N4-C5 -67°; N4-C5-C6-C7 39°; C6-C7-C8-C9 -135°,4.76
5,H14-O1-B2-O3 174°; O1-B2-O3-H15 -3°; O1-B2-N4-C5 -112°; N4-C5-C6-C7 -40°; C6-C7-C8-C9 -50°,4.76